Calculated enthalpies of homolysis of CCc1nc(C(=O)O)ccc1C=C(C(=O)C(N)=O)c1cocn1 (gas phase, 298.15 K, ±3 kJ/mol)

| bond | radicals formed | enthalpy of homolysis (kJ/mol) |
| --- | --- | --- |
| C-H | CCc1nc(C(=O)O)ccc1C=C(C(=O)C(N)=O)c1[c]ocn1 + hydrogen atom, [H] | 509.1 |
| C-C | CCc1nc(C(=O)O)ccc1C=[C]C(=O)C(N)=O + [c]1cocn1 | 503.7 |
| C-H | CCc1nc(C(=O)O)ccc1C=C(C(=O)C(N)=O)c1co[c]n1 + hydrogen atom, [H] | 499.6 |
| C-C | CCc1[c]ccc(C(=O)O)n1 + [CH]=C(C(=O)C(N)=O)c1cocn1 | 487.6 |
| N-H | CCc1nc(C(=O)O)ccc1C=C(C(=O)C([NH])=O)c1cocn1 + hydrogen atom, [H] | 487.4 |
| C-H | CCc1nc(C(=O)O)[c]cc1C=C(C(=O)C(N)=O)c1cocn1 + hydrogen atom, [H] | 484.6 |
| C-O | CCc1nc([C]=O)ccc1C=C(C(=O)C(N)=O)c1cocn1 + hydroxyl radical, [OH] | 473.2 |
| O-H | CCc1nc(C([O])=O)ccc1C=C(C(=O)C(N)=O)c1cocn1 + hydrogen atom, [H] | 471.4 |
| C-H | CCc1nc(C(=O)O)c[c]c1C=C(C(=O)C(N)=O)c1cocn1 + hydrogen atom, [H] | 470.0 |
| C-C | CCc1n[c]ccc1C=C(C(=O)C(N)=O)c1cocn1 + O=[C]O | 432.1 |
| C-H | [CH2]Cc1nc(C(=O)O)ccc1C=C(C(=O)C(N)=O)c1cocn1 + hydrogen atom, [H] | 426.0 |
| C-C | ethyl radical, [CH2]C + NC(=O)C(=O)C(=Cc1[c]nc(C(=O)O)cc1)c1cocn1 | 418.9 |
| C-H | CCc1nc(C(=O)O)ccc1[C]=C(C(=O)C(N)=O)c1cocn1 + hydrogen atom, [H] | 414.2 |
| C-N | CCc1nc(C(=O)O)ccc1C=C(C(=O)[C]=O)c1cocn1 + amino radical, [NH2] | 411.8 |
| C-C | CCc1nc(C(=O)O)ccc1C=[C]c1cocn1 + NC(=O)[C]=O | 394.8 |
| C-H | C[CH]c1nc(C(=O)O)ccc1C=C(C(=O)C(N)=O)c1cocn1 + hydrogen atom, [H] | 366.7 |
| C-C | methyl radical, [CH3] + [CH2]c1nc(C(=O)O)ccc1C=C(C(=O)C(N)=O)c1cocn1 | 331.0 |
| C-C | CCc1nc(C(=O)O)ccc1C=C([C]=O)c1cocn1 + N[C]=O | 322.6 |